Proton affinities of CCC(CS)C(=O)NCC(C)(C)C (computed, gas phase, 298.15 K, ±2 kJ/mol):

| ion formed | atom | proton affinity (kJ/mol) |
| --- | --- | --- |
| CCC(CS)C(=[OH+])NCC(C)(C)C | O | 940.3 |